**Isomers (calculated, isolated molecules, 298.15 K)**

C9H17NO2 (±0.9 kJ/mol):

isomer                         ΔH relative to the lowest isomer listed (kJ/mol)
CO[C@@H]1C[C@@H](N(C)C)CCC1=O  0
CO[C@@H]1C[C@H](N(C)C)CCC1=O   4

C5H11N3O3 (±2 kJ/mol):

isomer                    ΔH relative to the lowest isomer listed (kJ/mol)
NCCNC(=O)NCC(=O)O         0
CC(=O)NCNC(=O)[C@@H](N)O  5

C14H14S (±1 kJ/mol):

isomer                           ΔH relative to the lowest isomer listed (kJ/mol)
C#C[C@@H](C=C)S/C=C/c1ccc(C)cc1  0
C#C[C@@H](C=C)S/C=C\c1ccc(C)cc1  3

C7H12OS (±0.8 kJ/mol):

isomer                           ΔH relative to the lowest isomer listed (kJ/mol)
C/C=C/[C@@H]1C[C@H]1[S@@](C)=O   0
C/C=C/[C@@H]1C[C@@H]1[S@@](C)=O  2
C/C=C\[C@@H]1C[C@@H]1[S@@](C)=O  7
C/C=C\[C@@H]1C[C@@H]1[S@](C)=O   9

C8H18N2O (±0.9 kJ/mol):

isomer                       ΔH relative to the lowest isomer listed (kJ/mol)
CO[C@@H]1CCC[C@@H](N(C)C)N1  0
CO[C@@H]1CCC[C@H](N(C)C)N1   7

C5H14N2 (±1.4 kJ/mol):

isomer            ΔH relative to the lowest isomer listed (kJ/mol)
CC(C)CC(N)N       0
CCC[C@@H](N)CN    15
CC[C@@H](N)CCN    18
C[C@@H](N)CN(C)C  57